Calculated acidities (gas phase, 298.15 K, ±2 kJ/mol)

CC(=O)CC1COOO1:

ion formed           atom  deprotonation enthalpy (kJ/mol)
CC(=O)[CH-]C1COOO1   C     1474
[CH2-]C(=O)CC1COOO1  C     1487

CC(=O)NC1COOO1:

ion formed           atom  deprotonation enthalpy (kJ/mol)
CC(=O)[N-]C1COOO1    N     1442
[CH2-]C(=O)NC1COOO1  C     1528